Computed geometry and vibrations of CC(=O)O/C(Cc1ccc(C(F)(F)F)cc1)=N/O, C11H10F3NO3 (gas phase, Å, at the energy minimum)

28
C11H10F3NO3
H 1.128 -0.772 -2.362
H 4.057 1.641 -3.116
H -0.511 -1.947 -1.128
C 1.919 -1.085 2.152
H -0.242 2.298 -0.692
C 2.100 -1.013 0.672
C 2.244 0.491 -1.092
F -3.329 0.185 2.810
C -0.242 0.174 -1.010
O 2.247 0.285 0.273
C -2.032 -1.035 0.078
C -1.870 1.358 0.329
H -2.538 -1.966 0.289
O 3.204 1.251 -2.914
C -0.897 -1.021 -0.726
F -4.486 1.218 1.321
C -2.514 0.155 0.606
H -2.255 2.282 0.737
H 0.913 0.945 -2.650
O 2.105 -1.931 -0.100
H 1.993 -2.117 2.475
C -3.702 0.152 1.520
H 0.934 -0.691 2.398
F -4.459 -0.937 1.363
N 3.320 0.995 -1.541
C -0.742 1.363 -0.476
H 2.661 -0.468 2.652
C 0.994 0.190 -1.868

Frequencies (harmonic, cm-1): 9, 19, 34, 41, 69, 81, 106, 130, 149, 180, 194, 244, 305, 332, 346, 364, 391, 397, 411, 415, 474, 503, 536, 570, 584, 604, 609, 645, 663, 698, 749, 778, 818, 857, 861, 872, 919, 946, 980, 994, 1016, 1039, 1040, 1071, 1091, 1128, 1175, 1201, 1207, 1212, 1233, 1249, 1284, 1323, 1340, 1356, 1360, 1406, 1413, 1450, 1471, 1479, 1486, 1562, 1631, 1670, 1728, 1821, 3063, 3068, 3114, 3141, 3180, 3185, 3193, 3207, 3215, 3846
Zero-point energy: 529.5 kJ/mol
Entropy at 298.15 K (vibrations below 60 cm^-1 counted as 60): 558.0 J/(mol K)
Rotational constants (GHz): 0.852, 0.210, 0.191